**Conformers (computed, isolated molecules, atoms numbered as in the SMILES, hydrogens last, from a machine-learned potential, ±0.4 kJ/mol)**

**COC(=O)COC(=O)OCN(C)C**

conformer: shape | ΔE (kJ/mol)
1: C1-O2-C3-O4 1°; O2-C3-C5-O6 -174°; C3-C5-O6-C7 -171°; C5-O6-C7-O8 1°; O6-C7-O9-C10 -179° | 0.00
2: C1-O2-C3-O4 1°; O2-C3-C5-O6 176°; C3-C5-O6-C7 -74°; C5-O6-C7-O8 -9°; O6-C7-O9-C10 -7° | 0.74
3: C1-O2-C3-O4 1°; O2-C3-C5-O6 19°; C3-C5-O6-C7 64°; C5-O6-C7-O8 -175°; O6-C7-O9-C10 -176° | 1.86
4: C1-O2-C3-O4 4°; O2-C3-C5-O6 15°; C3-C5-O6-C7 69°; C5-O6-C7-O8 3°; O6-C7-O9-C10 3° | 4.06
5: C1-O2-C3-O4 0°; O2-C3-C5-O6 -176°; C3-C5-O6-C7 71°; C5-O6-C7-O8 7°; O6-C7-O9-C10 178° | 4.92

**CSC[C@@H](C)N**

1: C1-S2-C3-C4 -71°; S2-C3-C4-C5 179°; C3-C4-N6-H16 175° | 0.00
2: C1-S2-C3-C4 98°; S2-C3-C4-C5 -178°; C3-C4-N6-H16 68° | 2.89
3: C1-S2-C3-C4 168°; S2-C3-C4-C5 172°; C3-C4-N6-H16 175° | 3.97
4: C1-S2-C3-C4 75°; S2-C3-C4-C5 68°; C3-C4-N6-H16 68° | 5.64
5: C1-S2-C3-C4 180°; S2-C3-C4-C5 176°; C3-C4-N6-H16 55° | 6.46

17
CSC[C@@H](C)N conformer 1, 0.00 kJ/mol
C -0.037 -2.047 -1.602
S -0.957 -0.517 -1.835
C 0.061 0.606 -0.852
C -0.012 0.384 0.652
C 0.900 1.367 1.367
N -1.387 0.599 1.090
H 0.998 -1.922 -1.915
H -0.508 -2.799 -2.232
H -0.072 -2.385 -0.569
H -0.309 1.606 -1.079
H 1.093 0.532 -1.198
H 0.345 -0.633 0.866
H 1.936 1.230 1.061
H 0.593 2.388 1.143
H 0.845 1.225 2.446
H -1.481 0.386 2.074
H -2.007 -0.021 0.583

17
CSC[C@@H](C)N conformer 2, 2.89 kJ/mol
C -1.089 2.397 -0.384
S 0.662 1.994 -0.209
C 0.543 0.451 0.733
C 0.658 -0.807 -0.116
C 0.501 -2.041 0.754
N -0.388 -0.801 -1.137
H -1.147 3.296 -0.993
H -1.629 1.589 -0.871
H -1.528 2.600 0.590
H 1.343 0.467 1.472
H -0.411 0.455 1.263
H 1.663 -0.816 -0.559
H -0.487 -2.051 1.215
H 0.610 -2.949 0.161
H 1.256 -2.061 1.539
H -0.199 -0.056 -1.798
H -0.358 -1.667 -1.661

17
CSC[C@@H](C)N conformer 3, 3.97 kJ/mol
C 0.220 -1.087 -2.799
S -0.449 0.259 -1.810
C -0.138 -0.426 -0.164
C -0.345 0.637 0.903
C -0.282 0.011 2.285
N 0.716 1.635 0.785
H 1.277 -1.229 -2.585
H 0.101 -0.813 -3.844
H -0.323 -2.011 -2.610
H 0.894 -0.777 -0.118
H -0.813 -1.265 0.005
H -1.346 1.068 0.761
H -1.078 -0.721 2.417
H 0.681 -0.479 2.428
H -0.392 0.773 3.057
H 0.557 2.394 1.434
H 0.720 2.031 -0.146

17
CSC[C@@H](C)N conformer 4, 5.64 kJ/mol
C 2.080 -1.583 -0.132
S 2.032 0.215 -0.226
C 0.365 0.443 -0.875
C -0.756 0.227 0.136
C -0.769 1.311 1.196
N -2.020 0.275 -0.603
H 3.090 -1.858 0.165
H 1.381 -1.969 0.605
H 1.870 -2.020 -1.107
H 0.316 1.466 -1.249
H 0.239 -0.223 -1.731
H -0.598 -0.741 0.627
H -0.953 2.279 0.729
H -1.558 1.127 1.926
H 0.182 1.345 1.723
H -2.101 -0.521 -1.224
H -2.801 0.228 0.038

**ONc1cc(COCc2cc[nH]n2)c(C(F)F)nn1**

1: H20-O1-N2-C3 -124°; O1-N2-C3-C4 35°; C4-C5-C6-O7 6°; C5-C6-O7-C8 -179°; C6-O7-C8-C9 -66° | 0.00
2: H20-O1-N2-C3 -106°; O1-N2-C3-C4 32°; C4-C5-C6-O7 8°; C5-C6-O7-C8 77°; C6-O7-C8-C9 -161° | 1.67
3: H20-O1-N2-C3 125°; O1-N2-C3-C4 -34°; C4-C5-C6-O7 -16°; C5-C6-O7-C8 -79°; C6-O7-C8-C9 -63° | 2.10
4: H20-O1-N2-C3 123°; O1-N2-C3-C4 -35°; C4-C5-C6-O7 -2°; C5-C6-O7-C8 178°; C6-O7-C8-C9 -177° | 3.43
5: H20-O1-N2-C3 123°; O1-N2-C3-C4 -35°; C4-C5-C6-O7 -10°; C5-C6-O7-C8 -180°; C6-O7-C8-C9 -69° | 4.24

**CC(=O)c1csc(C(N)=O)n1**

1: C1-C2-C4-C5 180°; S6-C7-C8-N9 180°; C7-C8-N9-H16 0° | 0.00
2: C1-C2-C4-C5 0°; S6-C7-C8-N9 -179°; C7-C8-N9-H16 -1° | 11.69
3: C1-C2-C4-C5 180°; S6-C7-C8-N9 1°; C7-C8-N9-H16 0° | 32.02

17
CC(=O)c1csc(C(N)=O)n1 conformer 1, 0.00 kJ/mol
C -1.045 -2.234 1.048
C -1.033 -1.930 -0.423
O -1.500 -2.678 -1.256
C -0.412 -0.646 -0.844
C -0.324 -0.234 -2.148
S 0.444 1.278 -2.243
C 0.603 1.272 -0.531
C 1.260 2.422 0.150
N 1.319 2.299 1.491
O 1.687 3.364 -0.490
N 0.121 0.223 0.074
H -1.589 -1.455 1.582
H -1.512 -3.200 1.208
H -0.027 -2.231 1.436
H -0.679 -0.764 -3.015
H 0.940 1.482 1.934
H 1.748 3.030 2.026

17
CC(=O)c1csc(C(N)=O)n1 conformer 2, 11.69 kJ/mol
C 0.533 3.136 0.115
C -0.353 1.960 -0.207
O -1.463 2.098 -0.669
C 0.197 0.603 0.065
C 1.438 0.335 0.589
S 1.682 -1.344 0.742
C 0.104 -1.586 0.094
C -0.416 -2.973 -0.075
N -1.654 -3.020 -0.603
O 0.257 -3.934 0.248
N -0.555 -0.510 -0.213
H 0.793 3.139 1.174
H 1.460 3.081 -0.456
H 0.005 4.051 -0.133
H 2.197 1.039 0.883
H -2.132 -2.164 -0.822
H -2.093 -3.911 -0.733

17
CC(=O)c1csc(C(N)=O)n1 conformer 3, 32.02 kJ/mol
C 0.775 0.360 2.864
C 1.495 -0.432 1.815
O 2.522 -1.044 2.026
C 0.895 -0.450 0.451
C 1.444 -1.128 -0.605
S 0.481 -0.910 -1.985
C -0.606 0.080 -1.062
C -1.841 0.716 -1.634
N -2.079 0.455 -2.946
O -2.561 1.409 -0.954
N -0.262 0.229 0.182
H 0.695 1.400 2.552
H -0.245 -0.008 2.972
H 1.313 0.281 3.803
H 2.344 -1.719 -0.605
H -1.482 -0.115 -3.514
H -2.891 0.874 -3.361

**CS(=O)(=O)[C@@H](O)[C@@H](O)CCc1ccccc1**

1: C1-S2-C5-O6 42°; S2-C5-O6-H21 91°; S2-C5-C7-O8 -75°; C5-C7-O8-H23 68°; C5-C7-C9-C10 60°; hydrogen bond O6-H···O8 2.05 Å; hydrogen bond O8-H···O3 2.08 Å | 0.00
2: C1-S2-C5-O6 41°; S2-C5-O6-H21 92°; S2-C5-C7-O8 -74°; C5-C7-O8-H23 65°; C5-C7-C9-C10 170°; hydrogen bond O6-H···O8 2.07 Å; hydrogen bond O8-H···O3 2.04 Å | 3.93
3: C1-S2-C5-O6 41°; S2-C5-O6-H21 92°; S2-C5-C7-O8 -75°; C5-C7-O8-H23 67°; C5-C7-C9-C10 170°; hydrogen bond O6-H···O8 2.06 Å; hydrogen bond O8-H···O3 2.06 Å | 6.92
4: C1-S2-C5-O6 41°; S2-C5-O6-H21 91°; S2-C5-C7-O8 -77°; C5-C7-O8-H23 73°; C5-C7-C9-C10 173°; hydrogen bond O6-H···O8 2.03 Å; hydrogen bond O8-H···O4 2.15 Å | 9.51
5: C1-S2-C5-O6 -61°; S2-C5-O6-H21 -56°; S2-C5-C7-O8 64°; C5-C7-O8-H23 -46°; C5-C7-C9-C10 179°; hydrogen bond O8-H···O4 1.99 Å | 10.67

**CS(=O)(=O)[C@@H](O)[C@H](O)CCc1ccccc1**

1: C1-S2-C5-O6 46°; S2-C5-O6-H21 92°; S2-C5-C7-O8 -81°; C5-C7-O8-H23 70°; C5-C7-C9-C10 -73°; hydrogen bond O6-H···O8 2.02 Å; hydrogen bond O8-H···O3 2.10 Å | 0.00
2: C1-S2-C5-O6 47°; S2-C5-O6-H21 90°; S2-C5-C7-O8 -79°; C5-C7-O8-H23 67°; C5-C7-C9-C10 -70°; hydrogen bond O6-H···O8 2.06 Å; hydrogen bond O8-H···O3 2.05 Å | 3.82
3: C1-S2-C5-O6 49°; S2-C5-O6-H21 91°; S2-C5-C7-O8 -84°; C5-C7-O8-H23 71°; C5-C7-C9-C10 48°; hydrogen bond O6-H···O8 1.98 Å; hydrogen bond O8-H···O4 2.13 Å | 10.36
4: C1-S2-C5-O6 47°; S2-C5-O6-H21 90°; S2-C5-C7-O8 -79°; C5-C7-O8-H23 69°; C5-C7-C9-C10 -168°; hydrogen bond O6-H···O8 2.04 Å; hydrogen bond O8-H···O4 2.08 Å | 11.01